**Calculated effects of one substituent (gas phase, 298.15 K, ±2 kJ/mol)**

Bond dissociation enthalpy

substituent,molecule,product,bond dissociation enthalpy (kJ/mol)
methylthio,CSC1CCN(OC(C)=O)C1,CSC1[CH]N(OC(C)=O)CC1 + [H],384.4
acetyl,CC(=O)ON1CCC(C(C)=O)C1,CC(=O)ON1[CH]C(C(C)=O)CC1 + [H],386.6
ethyl,CCC1CCN(OC(C)=O)C1,CCC1[CH]N(OC(C)=O)CC1 + [H],386.7
chloro,CC(=O)ON1CCC(Cl)C1,CC(=O)ON1[CH]C(Cl)CC1 + [H],386.7
amino,CC(=O)ON1CCC(N)C1,CC(=O)ON1[CH]C(N)CC1 + [H],388.3
dimethylamino,CC(=O)ON1CCC(N(C)C)C1,CC(=O)ON1[CH]C(N(C)C)CC1 + [H],388.8
ethynyl,C#CC1CCN(OC(C)=O)C1,C#CC1[CH]N(OC(C)=O)CC1 + [H],392.5
carboxy,CC(=O)ON1CCC(C(=O)O)C1,CC(=O)ON1[CH]C(C(=O)O)CC1 + [H],395.4

substituent,molecule,product,bond dissociation enthalpy (kJ/mol)
H,COCC(C)C=O,COC[C](C)C=O + [H],366.4
methoxymethyl,COCCC(C=O)COC,COCC[C](C=O)COC + [H],369.1
4-fluorophenyl,COCC(C=O)Cc1ccc(F)cc1,COC[C](C=O)Cc1ccc(F)cc1 + [H],369.9
phenyl,COCC(C=O)Cc1ccccc1,COC[C](C=O)Cc1ccccc1 + [H],370.1
carboxy,COCC(C=O)CC(=O)O,COC[C](C=O)CC(=O)O + [H],375.5
ethynyl,C#CCC(C=O)COC,C#CC[C](C=O)COC + [H],378.7

Deprotonation enthalpy

substituent,molecule,product,deprotonation enthalpy (kJ/mol)
nitro,CC(C)C[N+](=O)[O-],CC(C)[CH-][N+](=O)[O-],1490.4
formyl,CC(C)CC=O,CC(C)[CH-]C=O,1522.1
acetyl,CC(=O)CC(C)C,CC(=O)[CH-]C(C)C,1532.1
methylsulfonyl,CC(C)CS(C)(=O)=O,CC(C)[CH-]S(C)(=O)=O,1539.2
carboxy,CC(C)CC(=O)O,CC(C)[CH-]C(=O)O,1542.9
methoxycarbonyl,COC(=O)CC(C)C,COC(=O)[CH-]C(C)C,1554.7
cyano,CC(C)CC#N,CC(C)[CH-]C#N,1566.2
carbamoyl,CC(C)CC(N)=O,CC(C)[CH-]C(N)=O,1566.7